Bond dissociation enthalpies, calculated (isolated molecules, 298.15 K, ±2 kJ/mol):

**COC1OCNC1[Si](C)(C)C**

bond	radicals formed	bond dissociation enthalpy (kJ/mol)
C-O	methyl radical, [CH3] + C[Si](C)(C)C1NCOC1[O]	348.8
C-O	methoxy radical, C[O] + C[Si](C)(C)C1[CH]OCN1	379.1
C-Si	COC1[CH]NCO1 + C[Si](C)C	360.4
C-Si	COC1OCNC1[Si](C)C + methyl radical, [CH3]	391.0
C-H	[CH2]OC1OCNC1[Si](C)(C)C + hydrogen atom, [H]	405.9
C-H	CO[C]1OCNC1[Si](C)(C)C + hydrogen atom, [H]	406.9
C-H	COC1O[CH]NC1[Si](C)(C)C + hydrogen atom, [H]	399.5
N-H	COC1OC[N]C1[Si](C)(C)C + hydrogen atom, [H]	377.5
C-H	COC1OCN[C]1[Si](C)(C)C + hydrogen atom, [H]	375.2
C-H	[CH2][Si](C)(C)C1NCOC1OC + hydrogen atom, [H]	423.0

**CSC1(C)CCC1**

bond	radicals formed	bond dissociation enthalpy (kJ/mol)
C-S	methyl radical, [CH3] + CC1([S])CCC1	307.4
C-S	C[S] + C[C]1CCC1	305.5
C-C	CS[C]1CCC1 + methyl radical, [CH3]	352.2
C-H	[CH2]SC1(C)CCC1 + hydrogen atom, [H]	390.6
C-H	[CH2]C1(SC)CCC1 + hydrogen atom, [H]	420.2
C-H	CSC1(C)[CH]CC1 + hydrogen atom, [H]	416.3
C-H	CSC1(C)C[CH]C1 + hydrogen atom, [H]	418.4

**C=COC(C=Cc1cccs1)c1ccc(F)cc1**

bond	radicals formed	bond dissociation enthalpy (kJ/mol)
C-O	vinyl radical, [CH]=C + [O]C(C=Cc1cccs1)c1ccc(F)cc1	423.8
C-O	C=C[O] + Fc1ccc([CH]C=Cc2cccs2)cc1	178.6
C-C	C=CO[CH]c1ccc(F)cc1 + [CH]=Cc1cccs1	370.5
C-C	[CH]=CC(OC=C)c1ccc(F)cc1 + [c]1cccs1	516.9
C-C	C=CO[CH]C=Cc1cccs1 + Fc1cc[c]cc1	341.1
C-F	C=COC(C=Cc1cccs1)c1cc[c]cc1 + fluorine atom, [F]	529.6
C-H	[CH]=COC(C=Cc1cccs1)c1ccc(F)cc1 + hydrogen atom, [H]	470.3
C-H	C=[C]OC(C=Cc1cccs1)c1ccc(F)cc1 + hydrogen atom, [H]	460.4
C-H	C=CO[C](C=Cc1cccs1)c1ccc(F)cc1 + hydrogen atom, [H]	316.1
C-H	C=COC([C]=Cc1cccs1)c1ccc(F)cc1 + hydrogen atom, [H]	461.8
C-H	C=COC(C=[C]c1cccs1)c1ccc(F)cc1 + hydrogen atom, [H]	429.3
C-H	C=COC(C=Cc1[c]ccs1)c1ccc(F)cc1 + hydrogen atom, [H]	484.1
C-H	C=COC(C=Cc1c[c]cs1)c1ccc(F)cc1 + hydrogen atom, [H]	483.5
C-H	C=COC(C=Cc1cc[c]s1)c1ccc(F)cc1 + hydrogen atom, [H]	491.7
C-H	C=COC(C=Cc1cccs1)c1[c]cc(F)cc1 + hydrogen atom, [H]	473.7
C-H	C=COC(C=Cc1cccs1)c1c[c]c(F)cc1 + hydrogen atom, [H]	481.6

**COC(O)Cc1cccs1**

bond	radicals formed	bond dissociation enthalpy (kJ/mol)
C-O	methyl radical, [CH3] + [O]C(O)Cc1cccs1	356.6
C-O	methoxy radical, C[O] + O[CH]Cc1cccs1	380.5
C-O	CO[CH]Cc1cccs1 + hydroxyl radical, [OH]	421.5
C-C	CO[CH]O + [CH2]c1cccs1	316.7
C-C	[CH2]C(O)OC + [c]1cccs1	461.1
C-H	[CH2]OC(O)Cc1cccs1 + hydrogen atom, [H]	406.3
C-H	CO[C](O)Cc1cccs1 + hydrogen atom, [H]	409.1
O-H	COC([O])Cc1cccs1 + hydrogen atom, [H]	449.6
C-H	COC(O)[CH]c1cccs1 + hydrogen atom, [H]	380.6
C-H	COC(O)Cc1[c]ccs1 + hydrogen atom, [H]	482.7
C-H	COC(O)Cc1c[c]cs1 + hydrogen atom, [H]	483.2
C-H	COC(O)Cc1cc[c]s1 + hydrogen atom, [H]	491.4

**O=[N+]([O-])C(CO)OP(=O)(O)O**

bond	radicals formed	bond dissociation enthalpy (kJ/mol)
C-C	O=[N+]([O-])[CH]OP(=O)(O)O + [CH2]O	366.8
C-O	[CH2]C(OP(=O)(O)O)[N+](=O)[O-] + hydroxyl radical, [OH]	404.9
C-O	O=[N+]([O-])[CH]CO + [O]P(=O)(O)O	395.0
O-P	[O]C(CO)[N+](=O)[O-] + O=[P](O)O	482.2
O-P	O=[N+]([O-])C(CO)O[P](=O)O + hydroxyl radical, [OH]	527.7
C-H	O=[N+]([O-])[C](CO)OP(=O)(O)O + hydrogen atom, [H]	402.4
C-H	O=[N+]([O-])C([CH]O)OP(=O)(O)O + hydrogen atom, [H]	403.1
O-H	[O]CC(OP(=O)(O)O)[N+](=O)[O-] + hydrogen atom, [H]	458.3
O-H	[O]P(=O)(O)OC(CO)[N+](=O)[O-] + hydrogen atom, [H]	498.4
C-N	O=[N+][O-] + O=P(O)(O)O[CH]CO	252.3

**C=C(C)CC(O)(C#N)SC**

bond	radicals formed	bond dissociation enthalpy (kJ/mol)
C-C	C=[C]CC(O)(C#N)SC + methyl radical, [CH3]	413.5
C-C	C=[C]C + [CH2]C(O)(C#N)SC	416.8
C-C	[CH2]C(=C)C + CS[C](O)C#N	264.8
C-O	C=C(C)C[C](C#N)SC + hydroxyl radical, [OH]	324.9
C-C	C=C(C)C[C](O)SC + [C]#N	449.9
C-S	C=C(C)C[C](O)C#N + C[S]	244.8
C-S	C=C(C)CC(O)([S])C#N + methyl radical, [CH3]	319.3
C-H	[CH]=C(C)CC(O)(C#N)SC + hydrogen atom, [H]	469.2
C-H	[CH2]C(=C)CC(O)(C#N)SC + hydrogen atom, [H]	371.9
C-H	C=C(C)[CH]C(O)(C#N)SC + hydrogen atom, [H]	372.6
O-H	C=C(C)CC([O])(C#N)SC + hydrogen atom, [H]	429.0
C-H	[CH2]SC(O)(C#N)CC(=C)C + hydrogen atom, [H]	399.4

**FC(F)(F)Oc1ccn[nH]1**

bond	radicals formed	bond dissociation enthalpy (kJ/mol)
C-F	fluorine atom, [F] + F[C](F)Oc1ccn[nH]1	533.1
C-O	F[C](F)F + [O]c1ccn[nH]1	288.3
C-O	[O]C(F)(F)F + [c]1ccn[nH]1	473.5
C-H	FC(F)(F)Oc1[c]cn[nH]1 + hydrogen atom, [H]	510.5
C-H	FC(F)(F)Oc1c[c]n[nH]1 + hydrogen atom, [H]	490.9
N-H	FC(F)(F)OC1=CC=N[N]1 + hydrogen atom, [H]	424.6